**Computed enthalpies of isomers of C12H14O2 (isolated molecules, 298.15 K, ±0.03 eV)**

| isomer | ΔH relative to the lowest isomer listed (eV) |
| --- | --- |
| CC(C)(C)c1cc2ccc(O)cc2o1 | 0.000 |
| COc1cc2ccc(C(C)C)cc2o1 | 0.610 |